Conformers of CO[C@H]1C[C@H](C(C)C)C[C@@H]2SCC[C@H]12 (calculated, gas phase, atoms numbered as in the SMILES, hydrogens last, from a machine-learned potential, ±0.1 kcal/mol):

conformer	shape	energy above the lowest (kcal/mol)
1	C1-O2-C3-C4 65°; C4-C5-C6-C7 -56°; O2 on C3 axial; C6 on C5 equatorial; S11 on C10 equatorial; C13 on C14 axial	0.00
2	C1-O2-C3-C4 154°; C4-C5-C6-C7 180°; O2 on C3 axial; C6 on C5 equatorial; S11 on C10 equatorial; C13 on C14 axial	0.53
3	C1-O2-C3-C4 80°; C4-C5-C6-C7 57°; O2 on C3 equatorial; C6 on C5 axial; S11 on C10 axial; C13 on C14 equatorial	1.67
4	C1-O2-C3-C4 80°; C4-C5-C6-C7 -59°	2.95
5	C1-O2-C3-C4 68°; C4-C5-C6-C7 178°	3.07